Computed bond lengths and angles (isolated molecules, atoms numbered as in the SMILES, hydrogens last)

Brc1nnon1

bond	length (Å)
Br1-C2	1.839
C2:N3	1.380
N3:N4	1.255
N4:O5	1.393
O5:N6	1.357
N6:C2	1.298

angle	value (degrees)
Br1-C2-N3	123.1
Br1-C2-N6	124.4
N3-C2-N6	112.5
C2-N3-N4	106.7
N3-N4-O5	108.3
N4-O5-N6	108.9
O5-N6-C2	103.6

Brc1nnsc1C#Cc1cnccn1

bond	length (Å)
Br1-C2	1.858
C2:N3	1.357
N3:N4	1.290
N4:S5	1.675
S5:C6	1.700
C6-C7	1.405
C7#C8	1.210
C8-C9	1.428
C9:C10	1.400
C10:N11	1.330
N11:C12	1.333
C12:C13	1.392
C13:N14	1.330
C6:C2	1.380
N14:C9	1.340

angle	value (degrees)
Br1-C2-N3	119.8
Br1-C2-C6	124.9
N3-C2-C6	115.3
C2-N3-N4	113.1
N3-N4-S5	112.1
N4-S5-C6	93.2
S5-C6-C7	125.2
S5-C6-C2	106.3
C7-C6-C2	128.5
C6-C7-C8	179.5
C7-C8-C9	177.4
C8-C9-C10	119.9
C8-C9-N14	118.2
C10-C9-N14	121.9

C#CC#C[C@H](O)c1nnc(NN)o1

bond	length (Å)
C1#C2	1.209
C2-C3	1.371
C3#C4	1.210
C4-C5	1.471
C5-O6	1.403
C5-C7	1.498
C7:N8	1.279
N8:N9	1.410
N9:C10	1.293
C10-N11	1.360
N11-N12	1.412
C10:O13	1.355
O13:C7	1.362

angle	value (degrees)
C1-C2-C3	179.8
C2-C3-C4	179.8
C3-C4-C5	178.9
C4-C5-O6	112.7
C4-C5-C7	109.5
O6-C5-C7	109.8
C5-C7-N8	126.3
C5-C7-O13	120.1
N8-C7-O13	113.6
C7-N8-N9	106.4
N8-N9-C10	104.6
N9-C10-N11	128.2
N9-C10-O13	114.3
N11-C10-O13	117.5

C#CC#CN1CCCO1

bond	length (Å)
C1#C2	1.210
C2-C3	1.369
C3#C4	1.212
C4-N5	1.357
N5-C6	1.471
C6-C7	1.538
C7-C8	1.534
C8-O9	1.437
O9-N5	1.432

angle	value (degrees)
C1-C2-C3	179.7
C2-C3-C4	179.9
C3-C4-N5	176.6
C4-N5-C6	114.6
C4-N5-O9	110.4
C6-N5-O9	103.2
N5-C6-C7	104.7
C6-C7-C8	102.5
C7-C8-O9	105.6
C8-O9-N5	105.0